A distorted molecule: calculated positions (nm) and forces (kJ/mol/nm, ±9); atoms in the order of the SMILES, hydrogens last

Cc1ccc(-c2ccc(CN)o2)cc1:

Energy above the relaxed shape: 180.7 kJ/mol

27
positions, forces
C 0.0044 -0.0868 -0.4758 -5525 -1358 2902
C 0.0006 -0.0476 -0.3317 448 2341 730
C 0.0077 -0.1339 -0.2253 295 -5622 -5267
C 0.0191 -0.1069 -0.0990 -811 3872 5432
C 0.0092 0.0318 -0.0593 739 -157 -2348
C 0.0203 0.0747 0.0777 27 1864 763
C 0.0221 0.2021 0.1418 -380 -4244 -507
C 0.0160 0.1736 0.2789 786 404 1744
C 0.0182 0.0361 0.2942 464 972 1670
C 0.0215 -0.0525 0.4213 -146 561 -2103
N -0.1006 -0.1344 0.4321 -8 1595 1287
O 0.0244 -0.0222 0.1731 -474 -404 -120
C 0.0029 0.1303 -0.1679 231 -2017 4503
C -0.0004 0.0909 -0.2948 -66 -2842 -973
H -0.0550 -0.0166 -0.5284 -495 517 -808
H 0.0933 -0.0922 -0.5131 5220 -217 -2058
H -0.0440 -0.1877 -0.4829 375 778 -231
H 0.0145 -0.2487 -0.2569 -272 2271 706
H 0.0146 -0.1738 -0.0149 339 -673 -299
H 0.0199 0.2919 0.0943 -17 2178 -1067
H 0.0299 0.2499 0.3609 -490 -1138 -958
H 0.0472 0.0122 0.5071 -639 -495 -265
H 0.1010 -0.1214 0.4065 933 -499 89
H -0.1729 -0.0616 0.4419 -141 -1105 -368
H -0.1126 -0.1882 0.3477 -190 241 -115
H 0.0058 0.2279 -0.1291 -117 1379 -365
H -0.0032 0.1609 -0.3686 -85 1800 -1976